Calculated bond strengths of CC(=O)c1cc2cccc(S(C)(=O)=O)c2[nH]1 (gas phase, 298.15 K, machine-learned potential, ±3 kJ/mol):

bond: radicals formed, bond dissociation enthalpy (kJ/mol)
C-C: [CH3] + CS(=O)(=O)c1cccc2cc([C]=O)[nH]c12, 367.1
C-C: C[C]=O + CS(=O)(=O)c1cccc2c[c][nH]c12, 448.9
C-S: CC(=O)c1cc2ccc[c]c2[nH]1 + C[S](=O)=O, 361.8
C-S: CC(=O)c1cc2cccc([S](=O)=O)c2[nH]1 + [CH3], 302.6
C-H: [CH2]C(=O)c1cc2cccc(S(C)(=O)=O)c2[nH]1 + [H], 402.4
C-H: CC(=O)c1[c]c2cccc(S(C)(=O)=O)c2[nH]1 + [H], 501.7
C-H: CC(=O)c1cc2[c]ccc(S(C)(=O)=O)c2[nH]1 + [H], 474.0
C-H: CC(=O)c1cc2c[c]cc(S(C)(=O)=O)c2[nH]1 + [H], 475.7
C-H: CC(=O)c1cc2cc[c]c(S(C)(=O)=O)c2[nH]1 + [H], 480.0
C-H: [CH2]S(=O)(=O)c1cccc2cc(C(C)=O)[nH]c12 + [H], 435.6
N-H: CC(=O)C1=Cc2cccc(S(C)(=O)=O)c2[N]1 + [H], 416.5